**Tautomeric equilibria, computed (isolated molecules, 298.15 K, ±2 kJ/mol)**

| tautomer A | tautomer B | ΔH (A to B) (kJ/mol) | ΔG (A to B) (kJ/mol) | B at equilibrium (%) |
| --- | --- | --- | --- | --- |
| C=C(O)OC1CCCC(C(F)(F)F)C1 | CC(=O)OC1CCCC(C(F)(F)F)C1 | -110.4 | -113.0 | >99 |
| CC(=O)OC1CCCC(=C(N)O)C1 | CC(=O)OC1CCCC(C(N)=O)C1 | -95.6 | -97.4 | >99 |
| C=C(O)OC1CCCC(C(N)=O)C1 | CC(=O)OC1CCCC(C(N)=O)C1 | -112.0 | -113.8 | >99 |
| CC(=O)OC1CCCC(C(=N)O)C1 | CC(=O)OC1CCCC(C(N)=O)C1 | -49.2 | -51.3 | >99 |
| C=C(O)OC1CCCC(C(=N)O)C1 | CC(=O)OC1CCCC(C(N)=O)C1 | -170.4 | -177.5 | >99 |
| C=C(O)OC1CCCC(C)C1 | CC(=O)OC1CCCC(C)C1 | -110.4 | -113.3 | >99 |